## Bond lengths and angles (calculated, isolated molecules, atoms numbered as in the SMILES, hydrogens last)

### COCN(C=O)Cc1ccc([N+](=O)[O-])cc1

| bond | length (Å) |
| --- | --- |
| C1-O2 | 1.416 |
| O2-C3 | 1.400 |
| C3-N4 | 1.439 |
| N4-C5 | 1.359 |
| C5=O6 | 1.214 |
| N4-C7 | 1.459 |
| C7-C8 | 1.510 |
| C8:C9 | 1.396 |
| C9:C10 | 1.388 |
| C10:C11 | 1.386 |
| C11-N12 | 1.469 |
| N12=O13 | 1.222 |
| N12-O14 | 1.222 |
| C11:C15 | 1.386 |
| C15:C16 | 1.388 |
| C16:C8 | 1.394 |

| angle | value (degrees) |
| --- | --- |
| C1-O2-C3 | 113.0 |
| O2-C3-N4 | 113.7 |
| C3-N4-C5 | 121.4 |
| C3-N4-C7 | 119.3 |
| C5-N4-C7 | 119.1 |
| N4-C5-O6 | 124.7 |
| N4-C7-C8 | 113.0 |
| C7-C8-C9 | 119.9 |
| C7-C8-C16 | 120.6 |
| C9-C8-C16 | 119.5 |
| C8-C9-C10 | 120.5 |
| C9-C10-C11 | 118.5 |
| C10-C11-N12 | 118.8 |
| C10-C11-C15 | 122.4 |

### O=C(O)[C@H](C[C@@H]1CO1)c1ccccc1

| bond | length (Å) |
| --- | --- |
| O1=C2 | 1.205 |
| C2-O3 | 1.345 |
| C2-C4 | 1.512 |
| C4-C5 | 1.529 |
| C5-C6 | 1.499 |
| C6-C7 | 1.460 |
| C7-O8 | 1.431 |
| C4-C9 | 1.515 |
| C9:C10 | 1.395 |
| C10:C11 | 1.389 |
| C11:C12 | 1.391 |
| C12:C13 | 1.390 |
| C13:C14 | 1.391 |
| O8-C6 | 1.434 |
| C14:C9 | 1.392 |

| angle | value (degrees) |
| --- | --- |
| O1-C2-O3 | 122.7 |
| O1-C2-C4 | 125.4 |
| O3-C2-C4 | 111.8 |
| C2-C4-C5 | 110.9 |
| C2-C4-C9 | 108.6 |
| C5-C4-C9 | 111.8 |
| C4-C5-C6 | 112.0 |
| C5-C6-C7 | 121.4 |
| C5-C6-O8 | 115.1 |
| C7-C6-O8 | 59.3 |
| C6-C7-O8 | 59.5 |
| C7-O8-C6 | 61.3 |
| C4-C9-C10 | 120.4 |
| C4-C9-C14 | 120.5 |

### CS(=O)(=O)c1cn(C#Cn2nc(S(N)(=O)=O)nc2NN)nn1

| bond | length (Å) |
| --- | --- |
| C1-S2 | 1.760 |
| S2=O3 | 1.432 |
| S2=O4 | 1.427 |
| S2-C5 | 1.754 |
| C5:C6 | 1.363 |
| C6:N7 | 1.359 |
| N7-C8 | 1.348 |
| C8#C9 | 1.202 |
| C9-N10 | 1.338 |
| N10:N11 | 1.387 |
| N11:C12 | 1.307 |
| C12-S13 | 1.769 |
| S13-N14 | 1.615 |
| S13=O15 | 1.422 |
| S13=O16 | 1.422 |
| C12:N17 | 1.367 |
| N17:C18 | 1.309 |
| C18-N19 | 1.354 |
| N19-N20 | 1.408 |
| N7:N21 | 1.378 |
| N21:N22 | 1.284 |
| N22:C5 | 1.369 |
| C18:N10 | 1.373 |

| angle | value (degrees) |
| --- | --- |
| C1-S2-O3 | 109.6 |
| C1-S2-O4 | 108.3 |
| C1-S2-C5 | 102.6 |
| O3-S2-O4 | 120.9 |
| O3-S2-C5 | 105.3 |
| O4-S2-C5 | 108.6 |
| S2-C5-C6 | 127.1 |
| S2-C5-N22 | 123.4 |
| C6-C5-N22 | 109.4 |
| C5-C6-N7 | 103.7 |
| C6-N7-C8 | 128.5 |
| C6-N7-N21 | 110.5 |
| C8-N7-N21 | 121.0 |
| N7-C8-C9 | 178.4 |

### CS/C(=C\c1ccco1)C1CC1

| bond | length (Å) |
| --- | --- |
| C1-S2 | 1.801 |
| S2-C3 | 1.760 |
| C3=C4 | 1.349 |
| C4-C5 | 1.440 |
| C5:C6 | 1.368 |
| C6:C7 | 1.428 |
| C7:C8 | 1.355 |
| C8:O9 | 1.356 |
| C3-C10 | 1.486 |
| C10-C11 | 1.500 |
| C11-C12 | 1.503 |
| O9:C5 | 1.372 |
| C12-C10 | 1.507 |

| angle | value (degrees) |
| --- | --- |
| C1-S2-C3 | 103.1 |
| S2-C3-C4 | 120.6 |
| S2-C3-C10 | 117.8 |
| C4-C3-C10 | 121.5 |
| C3-C4-C5 | 128.5 |
| C4-C5-C6 | 136.8 |
| C4-C5-O9 | 113.9 |
| C6-C5-O9 | 109.3 |
| C5-C6-C7 | 106.6 |
| C6-C7-C8 | 106.2 |
| C7-C8-O9 | 110.7 |
| C8-O9-C5 | 107.3 |
| C3-C10-C11 | 120.9 |
| C3-C10-C12 | 119.6 |

### CC#C[C@H](Cl)CSC

| bond | length (Å) |
| --- | --- |
| C1-C2 | 1.459 |
| C2#C3 | 1.206 |
| C3-C4 | 1.453 |
| C4-Cl5 | 1.810 |
| C4-C6 | 1.524 |
| C6-S7 | 1.805 |
| S7-C8 | 1.803 |

| angle | value (degrees) |
| --- | --- |
| C1-C2-C3 | 179.7 |
| C2-C3-C4 | 179.2 |
| C3-C4-Cl5 | 109.3 |
| C3-C4-C6 | 114.2 |
| Cl5-C4-C6 | 107.9 |
| C4-C6-S7 | 113.4 |
| C6-S7-C8 | 101.4 |

### C[C@H](CS(C)(=O)=O)[N+](=O)[O-]

| bond | length (Å) |
| --- | --- |
| C1-C2 | 1.519 |
| C2-C3 | 1.514 |
| C3-S4 | 1.785 |
| S4-C5 | 1.765 |
| S4=O6 | 1.432 |
| S4=O7 | 1.434 |
| C2-N8 | 1.509 |
| N8=O9 | 1.223 |
| N8-O10 | 1.219 |

| angle | value (degrees) |
| --- | --- |
| C1-C2-C3 | 112.1 |
| C1-C2-N8 | 107.0 |
| C3-C2-N8 | 110.0 |
| C2-C3-S4 | 115.0 |
| C3-S4-C5 | 105.8 |
| C3-S4-O6 | 106.3 |
| C3-S4-O7 | 107.1 |
| C5-S4-O6 | 108.1 |
| C5-S4-O7 | 108.2 |
| O6-S4-O7 | 120.5 |
| C2-N8-O9 | 117.6 |
| C2-N8-O10 | 117.1 |
| O9-N8-O10 | 125.3 |